Calculated effects of one substituent (isolated molecules, 298.15 K, machine-learned potential, ±2 kJ/mol)

**Bond dissociation enthalpy**

{"substituent": "mercapto", "molecule": "COC(=O)COC(=O)C(O)S", "product": "COC(=O)COC(=O)[CH]S + [OH]", "bond_dissociation_enthalpy_kj_per_mol": 335.8}
{"substituent": "chloro", "molecule": "COC(=O)COC(=O)C(O)Cl", "product": "COC(=O)COC(=O)[CH]Cl + [OH]", "bond_dissociation_enthalpy_kj_per_mol": 379.5}
{"substituent": "methoxycarbonyl", "molecule": "COC(=O)COC(=O)C(O)C(=O)OC", "product": "COC(=O)[CH]C(=O)OCC(=O)OC + [OH]", "bond_dissociation_enthalpy_kj_per_mol": 379.3}
{"substituent": "trifluoromethyl", "molecule": "COC(=O)COC(=O)C(O)C(F)(F)F", "product": "COC(=O)COC(=O)[CH]C(F)(F)F + [OH]", "bond_dissociation_enthalpy_kj_per_mol": 391.1}
{"substituent": "fluoro", "molecule": "COC(=O)COC(=O)C(O)F", "product": "COC(=O)COC(=O)[CH]F + [OH]", "bond_dissociation_enthalpy_kj_per_mol": 408.4}
{"substituent": "cyano", "molecule": "COC(=O)COC(=O)C(O)C#N", "product": "COC(=O)COC(=O)[CH]C#N + [OH]", "bond_dissociation_enthalpy_kj_per_mol": 345.6}
{"substituent": "isopropyl", "molecule": "COC(=O)COC(=O)C(O)C(C)C", "product": "COC(=O)COC(=O)[CH]C(C)C + [OH]", "bond_dissociation_enthalpy_kj_per_mol": 385.1}
{"substituent": "H", "molecule": "COC(=O)COC(=O)CO", "product": "[CH2]C(=O)OCC(=O)OC + [OH]", "bond_dissociation_enthalpy_kj_per_mol": 380.1}
{"substituent": "methoxy", "molecule": "COC(=O)COC(=O)C(O)OC", "product": "CO[CH]C(=O)OCC(=O)OC + [OH]", "bond_dissociation_enthalpy_kj_per_mol": 378.6}
{"substituent": "acetamido", "molecule": "COC(=O)COC(=O)C(O)NC(C)=O", "product": "COC(=O)COC(=O)[CH]NC(C)=O + [OH]", "bond_dissociation_enthalpy_kj_per_mol": 338.8}
{"substituent": "tert-butyl", "molecule": "COC(=O)COC(=O)C(O)C(C)(C)C", "product": "COC(=O)COC(=O)[CH]C(C)(C)C + [OH]", "bond_dissociation_enthalpy_kj_per_mol": 380.7}
{"substituent": "methylsulfonyl", "molecule": "COC(=O)COC(=O)C(O)S(C)(=O)=O", "product": "COC(=O)COC(=O)[CH]S(C)(=O)=O + [OH]", "bond_dissociation_enthalpy_kj_per_mol": 390.1}

**Deprotonation enthalpy**

{"substituent": "phenoxy", "molecule": "O=C(NOc1ccccc1)Nc1ccc(F)cc1", "product": "O=C([N-]Oc1ccccc1)Nc1ccc(F)cc1", "deprotonation_enthalpy_kj_per_mol": 1411.4}
{"substituent": "trimethylsilyl", "molecule": "C[Si](C)(C)NC(=O)Nc1ccc(F)cc1", "product": "C[Si](C)(C)[N-]C(=O)Nc1ccc(F)cc1", "deprotonation_enthalpy_kj_per_mol": 1444.0}
{"substituent": "allyl", "molecule": "C=CCNC(=O)Nc1ccc(F)cc1", "product": "C=CC[N-]C(=O)Nc1ccc(F)cc1", "deprotonation_enthalpy_kj_per_mol": 1451.5}
{"substituent": "chloromethyl", "molecule": "O=C(NCCl)Nc1ccc(F)cc1", "product": "O=C([N-]CCl)Nc1ccc(F)cc1", "deprotonation_enthalpy_kj_per_mol": 1410.7}
{"substituent": "H", "molecule": "NC(=O)Nc1ccc(F)cc1", "product": "[NH-]C(=O)Nc1ccc(F)cc1", "deprotonation_enthalpy_kj_per_mol": 1463.7}
{"substituent": "benzyl", "molecule": "O=C(NCc1ccccc1)Nc1ccc(F)cc1", "product": "O=C([N-]Cc1ccccc1)Nc1ccc(F)cc1", "deprotonation_enthalpy_kj_per_mol": 1445.1}
{"substituent": "propargyl", "molecule": "C#CCNC(=O)Nc1ccc(F)cc1", "product": "C#CC[N-]C(=O)Nc1ccc(F)cc1", "deprotonation_enthalpy_kj_per_mol": 1437.7}
{"substituent": "vinyl", "molecule": "C=CNC(=O)Nc1ccc(F)cc1", "product": "C=C[N-]C(=O)Nc1ccc(F)cc1", "deprotonation_enthalpy_kj_per_mol": 1424.4}
{"substituent": "cyanomethyl", "molecule": "N#CCNC(=O)Nc1ccc(F)cc1", "product": "N#CC[N-]C(=O)Nc1ccc(F)cc1", "deprotonation_enthalpy_kj_per_mol": 1399.7}